Calculated geometry (isolated molecules, Å, at the energy minimum):

CC(C)(C)c1cc(C(F)(F)F)nc(C#N)n1, C10H10F3N3

Rotational constants (GHz): 0.646, 0.398, 0.273

26
CC(C)(C)c1cc(C(F)(F)F)nc(C#N)n1 C10H10F3N3
H -0.174 2.811 0.376
H -1.553 2.114 -2.279
H 1.468 2.355 -0.097
C 0.443 2.469 -0.452
N -0.263 -1.622 2.225
H 1.154 -1.387 -0.807
F 1.817 -3.508 0.071
H 1.817 0.557 -1.881
F 0.246 -4.255 1.341
H 0.414 -0.222 -2.633
C -0.864 -0.437 2.171
H -1.940 0.429 -1.917
C -1.534 1.351 -1.501
N -2.282 0.239 4.249
H -2.173 1.673 -0.681
C -1.651 -0.065 3.329
H 0.765 1.471 -2.956
F 1.988 -3.338 2.212
C 0.779 0.703 -2.185
C -0.111 0.127 0.099
N -0.833 0.449 1.180
C 0.448 -1.926 1.144
C 1.133 -3.276 1.195
H 0.435 3.229 -1.233
C -0.094 1.151 -1.018
C 0.565 -1.094 0.046

CC(C)(C)c1cc(C2CC2)nc(C(C)(C)C)n1, C15H24N2

Rotational constants (GHz): 0.536, 0.393, 0.256

41
CC(C)(C)c1cc(C2CC2)nc(C(C)(C)C)n1 C15H24N2
C -1.174 -1.249 0.315
H -0.752 -1.486 4.801
H 3.198 0.726 1.256
C -0.561 -0.875 -0.869
N 0.350 0.114 -0.885
H 2.910 1.015 -1.277
C -0.606 -0.749 4.027
H 0.324 3.118 1.448
H 0.284 -2.545 -3.739
H -2.604 0.163 4.343
C -0.824 -0.558 1.476
H -2.852 -2.226 -1.742
C 1.633 1.856 0.262
H 3.090 2.758 -1.029
H 1.684 2.114 -1.894
H 1.550 4.001 0.523
H 3.352 2.480 1.402
C -0.848 -1.518 -2.213
C 0.628 0.715 0.267
C 0.455 -2.116 -2.751
H -1.523 -0.860 -4.157
H -1.903 -2.044 0.357
H -1.581 -3.425 -1.458
H 0.407 -0.406 3.875
C -1.903 -2.615 -2.113
H 0.137 3.329 -0.300
H -0.598 0.360 -3.263
H -2.079 -3.037 -3.102
C -1.700 0.227 3.757
C -1.341 -0.430 -3.171
C -1.439 -0.892 2.775
H -1.410 1.212 3.427
H -2.272 0.011 -2.813
N 0.073 0.426 1.451
H 2.138 1.612 2.358
H 0.819 -2.907 -2.094
H -2.155 -1.700 2.750
H 1.222 -1.349 -2.827
C 0.858 3.157 0.500
C 2.371 1.939 -1.069
C 2.641 1.653 1.395